# Vibrations of CC(=O)[C@@H]1NCC[C@@H]1N(C)[C@H]1CC[C@H](C(F)F)N[C@@H]1Cl, C13H22ClF2N3O (computed, isolated molecules, harmonic)

Vibrational wavenumbers, cm⁻¹: 26, 39, 46, 67, 75, 94, 102, 104, 141, 154, 167, 175, 209, 216, 238, 251, 258, 282, 330, 340, 362, 371, 391, 415, 439, 464, 488, 498, 534, 541, 590, 604, 615, 658, 669, 698, 749, 765, 802, 834, 872, 893, 916, 941, 957, 966, 996, 1006, 1026, 1034, 1036, 1074, 1078, 1099, 1108, 1124, 1133, 1149, 1157, 1160, 1163, 1196, 1207, 1218, 1237, 1242, 1250, 1259, 1274, 1281, 1288, 1304, 1324, 1331, 1340, 1350, 1360, 1369, 1379, 1386, 1388, 1394, 1398, 1419, 1438, 1444, 1453, 1465, 1475, 1485, 1494, 1498, 1502, 1512, 1524, 1526, 1549, 1753, 2933, 2961, 3019, 3036, 3048, 3050, 3058, 3063, 3070, 3074, 3100, 3112, 3119, 3124, 3128, 3130, 3138, 3140, 3152, 3160, 3575, 3585
Zero-point energy: 937.7 kJ/mol
Entropy at 298.15 K (vibrations below 60 cm^-1 counted as 60): 614.0 J/(mol K)
Rotational constants (GHz): 0.656, 0.163, 0.159